Relaxed molecules, calculated positions (Å). Atoms in no particular order

{"atoms": ["H", "O", "C", "H", "H", "C", "C", "C", "H", "H", "C", "H", "C", "C"],
 "positions": [[1.359, -1.078, -0.401], [-1.181, 0.76, -1.323], [-0.37, 0.239, -0.36], [-1.269, 0.62, -3.384], [-1.539, 1.279, 1.132], [-0.687, 0.623, 1.003], [0.351, -0.509, -2.337], [-0.727, 0.294, -2.517], [0.397, -1.092, 3.614], [1.514, 0.381, 3.463], [0.667, -0.182, 3.094], [0.907, -1.009, -3.108], [0.587, -0.547, -0.928], [-0.009, 0.223, 2.054]]}

SMILES: C=C=Cc1ccco1


{"atoms": ["C", "H", "H", "C", "C", "H", "C", "C", "H", "H", "H", "C", "H", "C", "H", "H", "H", "H", "H", "C", "O", "C", "N", "C", "H", "O", "H", "H", "C", "H", "N"],
 "positions": [[3.715, -1.094, 0.145], [-3.469, -0.167, -1.378], [4.066, 1.44, 2.134], [2.345, 1.125, 0.891], [-2.555, 0.341, -1.073], [-3.646, -1.148, 0.978], [-1.844, -0.484, -0.008], [3.593, 0.795, 1.405], [2.07, -1.54, -1.161], [4.285, -1.969, -0.139], [-1.94, 0.473, -1.964], [2.471, -0.854, -0.427], [0.246, -0.057, -1.495], [1.761, 0.279, -0.049], [-0.995, -2.467, 0.206], [-2.991, 0.37, 1.612], [-2.218, -1.169, 2.011], [-0.189, -0.307, 1.177], [-2.82, 1.327, -0.692], [-1.517, -1.876, -0.549], [-0.434, 2.759, -0.156], [0.377, 0.538, -0.591], [-0.625, 0.23, 0.437], [-2.73, -0.613, 1.224], [1.849, 2.032, 1.211], [0.758, 2.438, -2.018], [-0.893, -1.828, -1.441], [-2.433, -2.401, -0.818], [0.255, 2.008, -1.019], [-0.772, 2.112, 0.501], [4.28, -0.295, 1.053]]}

SMILES: CC(C)(C)N[C@@H](C(=O)O)c1ccncc1


{"atoms": ["C", "C", "O", "C", "H", "H", "C", "C", "H", "H", "H", "C", "H", "C", "H", "H", "C", "C", "C", "H", "C", "H", "C", "H", "H", "C", "H", "N", "O", "C"],
 "positions": [[2.001, 0.272, 0.18], [1.524, 3.917, -0.806], [3.055, 1.523, -1.473], [-1.672, -3.935, 0.507], [0.26, -3.038, 0.368], [3.081, 2.389, -1.89], [-1.297, -1.552, 0.424], [2.481, 4.828, -0.991], [-1.296, -4.947, 0.505], [3.026, 0.064, 0.465], [0.75, 2.616, 0.703], [-0.399, -0.359, 0.311], [-3.04, -0.318, 0.459], [-3.046, -3.708, 0.579], [2.508, 2.861, 0.769], [1.301, -1.357, 1.282], [-2.675, -1.335, 0.483], [-3.948, -4.821, 0.66], [-3.55, -2.404, 0.567], [0.991, 1.327, -1.376], [1.651, 2.737, 0.104], [-4.617, -2.242, 0.622], [-0.802, -2.856, 0.437], [2.351, 5.649, -1.683], [3.409, 4.783, -0.437], [1.852, 1.456, -0.718], [0.603, 3.99, -1.374], [-4.672, -5.722, 0.726], [-0.86, 0.714, -0.045], [1.03, -0.528, 0.642]]}

SMILES: C=CC[C@@H](O)/C=C\C(=O)c1ccc(C#N)cc1


{"atoms": ["C", "C", "C", "C", "C", "C", "H", "H", "H", "C", "H", "H", "H", "H", "C", "H", "C", "H", "C", "C", "C", "H", "C", "H", "H", "H", "C", "H", "C", "C", "H", "H", "O", "C"],
 "positions": [[2.373, 2.657, 1.108], [2.697, 0.315, 1.549], [-1.568, -1.891, -2.586], [-1.273, -1.142, 1.738], [-1.55, -1.179, -1.383], [0.505, -0.125, -2.083], [-0.514, 0.339, -0.26], [-3.432, -1.484, 1.505], [-3.602, -1.602, -0.822], [-0.552, -1.72, -3.519], [-0.218, 0.372, 2.937], [2.408, 3.687, 1.435], [-2.66, 1.234, 1.305], [-0.396, -1.425, 1.15], [-1.065, 0.25, 2.273], [-2.374, -2.584, -2.783], [-0.513, -0.272, -1.151], [2.242, -1.015, -0.087], [2.28, 0.008, 0.26], [0.498, -0.841, -3.272], [2.744, 1.639, 1.978], [-1.3, -1.828, 2.589], [-2.629, -1.374, -0.403], [-1.592, 2.281, 2.394], [2.996, -0.482, 2.215], [3.073, 1.874, 2.979], [1.903, 1.038, -0.596], [1.297, -0.698, -3.984], [1.948, 2.361, -0.183], [-2.523, -1.335, 0.934], [1.65, 3.138, -0.872], [-0.57, -2.281, -4.443], [1.529, 0.776, -1.898], [-1.814, 1.31, 1.976]]}

SMILES: C=CC/C=C\c1cccc(Oc2ccccc2)c1